## Deprotonation enthalpies, calculated (gas phase, 298.15 K, machine-learned potential, ±2 kJ/mol)

### C=CC1CC(=O)N(C)C1

ion formed: atom; deprotonation enthalpy (kJ/mol)
- C=CC1[CH-]C(=O)N(C)C1: C; 1554.5

### C=CC1CC(=O)N(C=O)C1

- C=CC1[CH-]C(=O)N(C=O)C1: C; 1478.1

### C=CC1CC(=O)N(CC)C1

- C=CC1[CH-]C(=O)N(CC)C1: C; 1558.7

### C=CC1CC(=O)N(CO)C1

- C=CC1CC(=O)N(C[O-])C1: O; 1518.1
- C=CC1[CH-]C(=O)N(CO)C1: C; 1521.3

### C=CC1CC(=O)N(Cc2ccccc2)C1

- C=CC1[CH-]C(=O)N(Cc2ccccc2)C1: C; 1540.5

### C=CC1CC(=O)N(N)C1

- C=CC1[CH-]C(=O)N(N)C1: C; 1537.3
- C=CC1CC(=O)N([NH-])C1: N; 1561.5